Calculated effects of one substituent (isolated molecules, 298.15 K, from a machine-learned potential, ±0.6 kcal/mol)

Bond dissociation enthalpy

substituent,molecule,product,bond dissociation enthalpy (kcal/mol)
propargyl,C#CCCC(=O)C(=O)O,C#CCC[C]=O + O=[C]O,80.9
fluoromethyl,O=C(O)C(=O)CCF,O=[C]O + O=[C]CCF,81.0
4-cyanophenyl,N#Cc1ccc(CC(=O)C(=O)O)cc1,N#Cc1ccc(C[C]=O)cc1 + O=[C]O,81.2
acetamido,CC(=O)NCC(=O)C(=O)O,CC(=O)NC[C]=O + O=[C]O,81.2
dimethylphosphino,CP(C)CC(=O)C(=O)O,CP(C)C[C]=O + O=[C]O,81.8

substituent,molecule,product,bond dissociation enthalpy (kcal/mol)
acetamido,COC(=O)N1CCC(NC(C)=O)CC1,COC(=O)N1[CH]CC(NC(C)=O)CC1 + [H],92.8
cyano,COC(=O)N1CCC(C#N)CC1,COC(=O)N1[CH]CC(C#N)CC1 + [H],93.4
formyl,COC(=O)N1CCC(C=O)CC1,COC(=O)N1[CH]CC(C=O)CC1 + [H],93.5
trifluoromethyl,COC(=O)N1CCC(C(F)(F)F)CC1,COC(=O)N1[CH]CC(C(F)(F)F)CC1 + [H],93.5
amino,COC(=O)N1CCC(N)CC1,COC(=O)N1[CH]CC(N)CC1 + [H],93.7

Hydrolysis of the C(=O)-O bond with O

substituent,molecule,product,reaction enthalpy (kcal/mol)
carbamoyl,NC(=O)C(N)C(=O)OCS,NC(=O)C(N)C(=O)O + OCS,-0.8
acetyl,CC(=O)C(N)C(=O)OCS,CC(=O)C(N)C(=O)O + OCS,-0.1
nitro,NC(C(=O)OCS)[N+](=O)[O-],NC(C(=O)O)[N+](=O)[O-] + OCS,3.4
ethynyl,C#CC(N)C(=O)OCS,C#CC(N)C(=O)O + OCS,3.4
trifluoromethyl,NC(C(=O)OCS)C(F)(F)F,NC(C(=O)O)C(F)(F)F + OCS,3.5